Vibrations, computed (gas phase, harmonic)

**CC(C)N1CC[C@H](Br)CC1=O, C8H14BrNO**

Frequencies (harmonic, cm-1): 30, 47, 82, 142, 211, 224, 251, 273, 286, 304, 327, 428, 433, 476, 512, 550, 561, 629, 700, 738, 860, 906, 923, 934, 950, 963, 1000, 1054, 1069, 1110, 1128, 1167, 1185, 1202, 1214, 1249, 1279, 1288, 1339, 1343, 1371, 1386, 1394, 1405, 1414, 1422, 1459, 1482, 1484, 1493, 1501, 1511, 1519, 1534, 1718, 3028, 3034, 3036, 3038, 3040, 3098, 3101, 3108, 3111, 3122, 3126, 3127, 3130, 3137
Zero-point energy: 566.4 kJ/mol
Entropy at 298.15 K (vibrations below 60 cm^-1 counted as 60): 448.0 J/(mol K)
Rotational constants (GHz): 1.322, 0.497, 0.483

**CC(C)N1CC[C@H](C(F)(F)F)CC1=O, C9H14F3NO**

Frequencies (harmonic, cm-1): 46, 50, 65, 117, 128, 147, 201, 214, 246, 258, 272, 307, 334, 381, 424, 437, 468, 496, 540, 566, 578, 620, 634, 706, 713, 834, 880, 925, 935, 942, 961, 964, 1013, 1056, 1102, 1121, 1151, 1162, 1167, 1199, 1213, 1216, 1255, 1288, 1292, 1310, 1320, 1352, 1358, 1375, 1390, 1406, 1414, 1423, 1436, 1471, 1490, 1496, 1500, 1504, 1511, 1516, 1538, 1713, 3016, 3033, 3040, 3048, 3055, 3064, 3072, 3098, 3109, 3114, 3124, 3127, 3129, 3130
Zero-point energy: 605.9 kJ/mol
Entropy at 298.15 K (vibrations below 60 cm^-1 counted as 60): 488.1 J/(mol K)
Rotational constants (GHz): 1.476, 0.357, 0.325

**CC(C)N1CC[C@H](F)CC1=O, C8H14FNO**

Frequencies (harmonic, cm-1): 23, 62, 94, 152, 208, 231, 257, 267, 303, 362, 376, 428, 441, 522, 532, 563, 611, 698, 742, 849, 878, 916, 931, 939, 960, 990, 1004, 1075, 1088, 1117, 1133, 1166, 1194, 1214, 1244, 1261, 1288, 1345, 1361, 1371, 1384, 1399, 1404, 1407, 1417, 1422, 1452, 1480, 1484, 1493, 1502, 1511, 1519, 1535, 1718, 3033, 3038, 3040, 3054, 3059, 3084, 3099, 3107, 3112, 3116, 3124, 3127, 3130, 3131
Zero-point energy: 571.7 kJ/mol
Entropy at 298.15 K (vibrations below 60 cm^-1 counted as 60): 432.2 J/(mol K)
Rotational constants (GHz): 1.733, 0.823, 0.708

**CC(C)N1CC[C@H](N(C)C)CC1=O, C10H20N2O**

Frequencies (harmonic, cm-1): 41, 51, 59, 87, 149, 204, 221, 228, 241, 248, 278, 301, 347, 366, 388, 418, 429, 466, 471, 534, 538, 577, 628, 702, 733, 825, 866, 907, 928, 936, 959, 964, 995, 1036, 1068, 1071, 1075, 1116, 1123, 1128, 1166, 1170, 1185, 1214, 1227, 1243, 1258, 1295, 1311, 1337, 1350, 1366, 1378, 1388, 1392, 1403, 1414, 1421, 1442, 1474, 1477, 1485, 1493, 1499, 1499, 1501, 1510, 1512, 1516, 1518, 1525, 1532, 1712, 2918, 2938, 2944, 3023, 3036, 3039, 3055, 3064, 3088, 3090, 3093, 3096, 3107, 3109, 3121, 3124, 3132, 3134, 3138, 3152
Zero-point energy: 785.4 kJ/mol
Entropy at 298.15 K (vibrations below 60 cm^-1 counted as 60): 486.3 J/(mol K)
Rotational constants (GHz): 1.235, 0.572, 0.527

**C[C@H]1CCN(C(=O)O)C(=O)C1, C7H11NO3**

Frequencies (harmonic, cm-1): 62, 91, 123, 205, 234, 240, 262, 321, 362, 414, 477, 488, 534, 603, 618, 661, 759, 790, 828, 893, 921, 934, 968, 984, 1024, 1054, 1125, 1142, 1187, 1192, 1206, 1248, 1290, 1295, 1316, 1342, 1363, 1392, 1416, 1420, 1452, 1470, 1495, 1507, 1507, 1526, 1538, 1693, 1848, 3014, 3029, 3032, 3037, 3057, 3092, 3106, 3110, 3118, 3142, 3192
Zero-point energy: 483.0 kJ/mol
Entropy at 298.15 K (vibrations below 60 cm^-1 counted as 60): 410.7 J/(mol K)
Rotational constants (GHz): 2.239, 0.776, 0.593

**C[C@H]1CCN(N)C(=O)C1, C6H12N2O**

Frequencies (harmonic, cm-1): 95, 96, 110, 228, 236, 246, 276, 365, 382, 410, 471, 538, 619, 683, 731, 828, 891, 939, 970, 981, 1010, 1052, 1081, 1136, 1148, 1186, 1192, 1265, 1290, 1300, 1316, 1338, 1344, 1377, 1387, 1411, 1417, 1464, 1480, 1493, 1506, 1506, 1536, 1698, 1716, 3009, 3017, 3029, 3030, 3036, 3087, 3095, 3104, 3112, 3114, 3453, 3521
Zero-point energy: 486.6 kJ/mol
Entropy at 298.15 K (vibrations below 60 cm^-1 counted as 60): 391.4 J/(mol K)
Rotational constants (GHz): 2.934, 1.268, 0.928